Computed forces (±0.009 eV/Å), one bond to hydrogen stretched or pressed. Atoms in the order of the SMILES, hydrogens last

molecule                 bond    relaxed length (Å)  length (Å)  force on H, away from its neighbour (eV/Å)  energy above the relaxed shape (eV)
CCC(=O)[C@H](O)C(C)(C)C  C9–H21  1.092               0.959       6.344                                       0.366